**Electron affinities of radicals, calculated (isolated molecules, 298.15 K, ±0.02 eV)**

radical	anion	electron affinity (eV)
CCOC1CCC(C(C)C)[N]C1CC(=O)c1nnco1	CCOC1CCC(C(C)C)[N-]C1CC(=O)c1nnco1	1.701
CCOC1CCC(C(C)C)NC1[CH]C(=O)c1nnco1	CCOC1CCC(C(C)C)NC1[CH-]C(=O)c1nnco1	2.619
[CH2]C(=O)Oc1nc(N(C)C)cs1	[CH2-]C(=O)Oc1nc(N(C)C)cs1	2.600
[CH2]C(=O)NC1CC(CO)CO1	[CH2-]C(=O)NC1CC(CO)CO1	1.923
CC(=O)[N]C1CC(CO)CO1	CC(=O)[N-]C1CC(CO)CO1	3.326
CC(=O)NC1CC(C[O])CO1	CC(=O)NC1CC(C[O-])CO1	3.195
C=CCC[C](O)C#N	C=CCC[C-](O)C#N	1.148
C=CCCC([O])C#N	C=CCCC([O-])C#N	2.921
[NH]C(=O)c1cccc(C=CCC(=O)O)c1	[NH-]C(=O)c1cccc(C=CCC(=O)O)c1	3.145
NC(=O)c1cccc(C=C[CH]C(=O)O)c1	NC(=O)c1cccc(C=C[CH-]C(=O)O)c1	2.257
NC(=O)c1cccc(C=CCC([O])=O)c1	NC(=O)c1cccc(C=CCC(=O)[O-])c1	4.280
C[CH]S(=O)(=O)NCC(F)(F)F	C[CH-]S(=O)(=O)NCC(F)(F)F	2.242
CCS(=O)(=O)[N]CC(F)(F)F	CCS(=O)(=O)[N-]CC(F)(F)F	3.411
COC(=O)c1cccc(C=C[CH]C(=O)O)c1	COC(=O)c1cccc(C=C[CH-]C(=O)O)c1	2.187
COC(=O)c1cccc(C=CCC([O])=O)c1	COC(=O)c1cccc(C=CCC(=O)[O-])c1	3.707
N[C](Br)C(=O)NC[N+](=O)[O-]	N[C-](Br)C(=O)NC[N+](=O)[O-]	1.869
NC(Br)C(=O)[N]C[N+](=O)[O-]	NC(Br)C(=O)[N-]C[N+](=O)[O-]	4.035